**Geometry of Cc1ccc([C@@H]2CC[C@H](CC#N)C2=O)cc1, C14H15NO, calculated (isolated molecules, Å, at the energy minimum)**

31
C14H15NO
C -0.772 2.379 0.351
C -1.318 0.775 -1.362
C 1.948 -2.537 0.523
C -1.952 1.801 -0.426
H -2.673 0.394 1.040
C 1.328 -2.606 -0.726
C 0.204 0.964 -1.365
C 0.780 -1.477 -1.317
N -4.242 2.986 1.881
H -0.960 3.386 0.715
H 2.039 -4.660 0.852
H 2.467 -1.219 2.130
H 1.512 0.776 1.098
H 3.607 -3.863 0.837
H -0.561 1.745 1.215
C 0.383 2.309 -0.658
H 0.268 3.112 -1.388
C 1.997 -1.301 1.158
C 1.449 -0.164 0.569
H 0.291 -1.556 -2.279
H -2.373 2.577 -1.074
H -3.803 0.712 -0.270
H 2.552 -3.689 2.234
C -3.074 1.176 0.394
O -1.932 -0.055 -1.983
C -3.743 2.172 1.229
H 1.272 -3.556 -1.241
H 0.542 0.984 -2.401
C 0.836 -0.235 -0.679
H 1.362 2.426 -0.201
C 2.567 -3.755 1.147

Rotational constants (GHz): 1.005, 0.280, 0.269